Electron affinities of radicals, calculated (gas phase, 298.15 K, machine-learned potential, ±0.6 kcal/mol)

radical	anion	electron affinity (kcal/mol)
NC(=O)c1cccc(NC(=O)[CH]C2CC2)c1	NC(=O)c1cccc(NC(=O)[CH-]C2CC2)c1	45.6
CP(C)(=O)[CH]C=O	CP(C)(=O)[CH-]C=O	67.2
NC(=O)c1cccc([N]C(=O)CC2CC2)c1	NC(=O)c1cccc([N-]C(=O)CC2CC2)c1	70.2
[NH]C(=O)c1cccc(NC(=O)CC2CC2)c1	[NH-]C(=O)c1cccc(NC(=O)CC2CC2)c1	73.0